Calculated bonds broken and formed (gas phase, 298.15 K, bond dissociation enthalpies in kJ/mol, ±2 kJ/mol)

COC(=O)c1ccoc1 + ClCl -> COC(=O)c1cocc1Cl + Cl
Broken: C-H in COC(=O)c1ccoc1 507.8, Cl-Cl in ClCl 242.0
Formed: C-Cl in COC(=O)c1cocc1Cl 417.0, H-Cl in Cl 431.1
ΔH = 749.8 - 848.1 = -98.3 kJ/mol

COc1ccoc1 + CCl -> C + COc1ccoc1Cl
Broken: H-C in COc1ccoc1 505.0, C-Cl in CCl 349.7
Formed: H-C in C 438.0, C-Cl in COc1ccoc1Cl 417.4
ΔH = 854.7 - 855.4 = -0.7 kJ/mol